**Effects of one substituent, calculated (gas phase, 298.15 K, ±0.02 eV)**

Addition of methanol to the carbonyl group with CO:

substituent: molecule | product | reaction enthalpy (eV)
acetamido: CC(=O)NCC(O)CC=O | COC(O)CC(O)CNC(C)=O | -0.566
fluoro: O=CCC(O)CF | COC(O)CC(O)CF | -0.533
H: CC(O)CC=O | COC(O)CC(C)O | -0.512
dimethylamino: CN(C)CC(O)CC=O | COC(O)CC(O)CN(C)C | -0.474
ethynyl: C#CCC(O)CC=O | C#CCC(O)CC(O)OC | -0.458

Bond dissociation enthalpy:

substituent: molecule | product | bond dissociation enthalpy (eV)
dimethylamino: dimethylaminobenzene (CN(C)c1ccccc1) | CN(C)c1c[c]ccc1 + [H] | 4.861
amino: aniline (Nc1ccccc1) | Nc1c[c]ccc1 + [H] | 4.874
cyclopropyl: cyclopropylbenzene (c1ccc(C2CC2)cc1) | [c]1cccc(C2CC2)c1 + [H] | 4.874
ethyl: ethylbenzene (CCc1ccccc1) | CCc1c[c]ccc1 + [H] | 4.876
ethynyl: ethynylbenzene (C#Cc1ccccc1) | C#Cc1c[c]ccc1 + [H] | 4.894

substituent: molecule | product | bond dissociation enthalpy (eV)
dimethylphosphino: CP(C)C(CC=O)CS(C)(=O)=O | CP(C)C([CH]C=O)CS(C)(=O)=O + [H] | 3.873
bromo: CS(=O)(=O)CC(Br)CC=O | CS(=O)(=O)CC(Br)[CH]C=O + [H] | 3.944
methyl: CC(CC=O)CS(C)(=O)=O | CC([CH]C=O)CS(C)(=O)=O + [H] | 3.950
hydroxy: CS(=O)(=O)CC(O)CC=O | CS(=O)(=O)CC(O)[CH]C=O + [H] | 4.012
propynyl: CC#CC(CC=O)CS(C)(=O)=O | CC#CC([CH]C=O)CS(C)(=O)=O + [H] | 4.039